# Heats of reaction, computed (gas phase, 298.15 K, ±3 kJ/mol)

reaction: type | ΔH (kJ/mol)
ON=Cc1ccc(B(O)O)c(Cl)c1 + methane, C → C=NO + Cc1ccc(B(O)O)c(Cl)c1: exchange of groups with methane | 22.8
ON=Cc1ccc(B(O)O)c(Cl)c1 + chlorine, ClCl → ON=Cc1cc(Cl)c(B(O)O)cc1Cl + hydrogen chloride, Cl: chlorination of the aromatic ring | -114.7